# Deprotonation enthalpies of C#CC1COC(C#C)C1 (calculated, gas phase, 298.15 K, ±2 kJ/mol)

ion formed,atom,deprotonation enthalpy (kJ/mol)
[C-]#CC1CC(C#C)CO1,C,1550.4
[C-]#CC1COC(C#C)C1,C,1562.7